Calculated positions (Å), relaxed molecules. Atoms in the order of the SMILES, hydrogens last

**Cc1ccc([C@@H](F)CS)cc1**

Bonds of each atom but hydrogen, with their lengths:
C1: C2 1.502, H12 1.091, H13 1.088, H14 1.088
C2: C1 1.502, C3 1.393, C11 1.396
C3: C2 1.393, C4 1.391, H15 1.083
C4: C3 1.391, C5 1.390, H16 1.082
C5: C4 1.390, C6 1.500, C10 1.394
C6: C5 1.500, F7 1.397, C8 1.520, H17 1.091
F7: C6 1.397
C8: C6 1.520, S9 1.808, H18 1.090, H19 1.088
S9: C8 1.808, H20 1.338
C10: C5 1.394, C11 1.388, H21 1.081
C11: C2 1.396, C10 1.388, H22 1.083

| atom | x (Å) | y (Å) | z (Å) |
| --- | --- | --- | --- |
| C1 | -0.638 | 2.434 | 2.454 |
| C2 | -0.408 | 1.293 | 1.505 |
| C3 | 0.814 | 0.625 | 1.472 |
| C4 | 1.015 | -0.458 | 0.622 |
| C5 | -0.001 | -0.886 | -0.225 |
| C6 | 0.231 | -2.009 | -1.192 |
| F7 | -0.900 | -2.828 | -1.230 |
| C8 | 0.465 | -1.535 | -2.617 |
| S9 | 2.029 | -0.651 | -2.820 |
| C10 | -1.226 | -0.221 | -0.203 |
| C11 | -1.424 | 0.851 | 0.656 |
| H12 | -1.004 | 2.070 | 3.415 |
| H13 | 0.283 | 2.983 | 2.639 |
| H14 | -1.378 | 3.129 | 2.062 |
| H15 | 1.616 | 0.949 | 2.123 |
| H16 | 1.969 | -0.968 | 0.614 |
| H17 | 1.068 | -2.627 | -0.865 |
| H18 | 0.534 | -2.403 | -3.273 |
| H19 | -0.368 | -0.918 | -2.946 |
| H20 | 1.730 | 0.370 | -2.008 |
| H21 | -2.028 | -0.555 | -0.847 |
| H22 | -2.382 | 1.355 | 0.668 |

**C#C[C@@H]1CC[C@H](c2ccc(OC)cc2)C1=O**

Bonds of each atom but hydrogen, with their lengths:
C1: C2 1.205, H17 1.062
C2: C1 1.205, C3 1.461
C3: C2 1.461, C4 1.536, C15 1.543, H18 1.088
C4: C3 1.536, C5 1.531, H19 1.088, H20 1.091
C5: C4 1.531, C6 1.534, H21 1.088, H22 1.091
C6: C5 1.534, C7 1.501, C15 1.533, H23 1.096
C7: C6 1.501, C8 1.387, C14 1.400
C8: C7 1.387, C9 1.396, H24 1.082
C9: C8 1.396, C10 1.390, H25 1.079
C10: C9 1.390, O11 1.360, C13 1.397
O11: C10 1.360, C12 1.413
C12: O11 1.413, H26 1.085, H27 1.091, H28 1.092
C13: C10 1.397, C14 1.381, H29 1.080
C14: C7 1.400, C13 1.381, H30 1.084
C15: C3 1.543, C6 1.533, O16 1.202
O16: C15 1.202

| atom | x (Å) | y (Å) | z (Å) |
| --- | --- | --- | --- |
| C1 | -2.071 | 3.633 | 0.585 |
| C2 | -2.585 | 2.643 | 0.128 |
| C3 | -3.159 | 1.407 | -0.399 |
| C4 | -3.530 | 0.433 | 0.729 |
| C5 | -2.187 | -0.198 | 1.107 |
| C6 | -1.495 | -0.453 | -0.238 |
| C7 | 0.005 | -0.505 | -0.205 |
| C8 | 0.694 | -1.674 | -0.490 |
| C9 | 2.088 | -1.733 | -0.435 |
| C10 | 2.805 | -0.594 | -0.089 |
| O11 | 4.161 | -0.533 | -0.001 |
| C12 | 4.874 | -1.714 | -0.308 |
| C13 | 2.126 | 0.594 | 0.193 |
| C14 | 0.747 | 0.633 | 0.135 |
| C15 | -2.051 | 0.644 | -1.154 |
| O16 | -1.712 | 0.860 | -2.287 |
| H17 | -1.636 | 4.519 | 0.978 |
| H18 | -3.976 | 1.638 | -1.079 |
| H19 | -4.020 | 0.930 | 1.563 |
| H20 | -4.205 | -0.327 | 0.333 |
| H21 | -2.294 | -1.108 | 1.694 |
| H22 | -1.598 | 0.511 | 1.690 |
| H23 | -1.871 | -1.391 | -0.662 |
| H24 | 0.144 | -2.564 | -0.765 |
| H25 | 2.588 | -2.661 | -0.665 |
| H26 | 5.924 | -1.469 | -0.189 |
| H27 | 4.610 | -2.524 | 0.373 |
| H28 | 4.689 | -2.031 | -1.336 |
| H29 | 2.702 | 1.471 | 0.449 |
| H30 | 0.235 | 1.565 | 0.347 |

**Cc1ccc([C@@H](CC=O)CB(O)O)cc1**

Bonds of each atom but hydrogen, with their lengths:
C1: C2 1.503, H16 1.089, H17 1.087, H18 1.091
C2: C1 1.503, C3 1.396, C15 1.392
C3: C2 1.396, C4 1.388, H19 1.081
C4: C3 1.388, C5 1.397, H20 1.083
C5: C4 1.397, C6 1.515, C14 1.394
C6: C5 1.515, C7 1.541, C10 1.534, H21 1.094
C7: C6 1.541, C8 1.503, H22 1.089, H23 1.094
C8: C7 1.503, O9 1.208, H24 1.104
O9: C8 1.208
C10: C6 1.534, B11 1.583, H25 1.095, H26 1.092
B11: C10 1.583, O12 1.364, O13 1.362
O12: B11 1.364, H27 0.960
O13: B11 1.362, H28 0.959
C14: C5 1.394, C15 1.392, H29 1.083
C15: C2 1.392, C14 1.392, H30 1.083

| atom | x (Å) | y (Å) | z (Å) |
| --- | --- | --- | --- |
| C1 | 0.966 | 0.700 | -4.050 |
| C2 | 0.682 | 0.397 | -2.606 |
| C3 | 0.684 | 1.412 | -1.647 |
| C4 | 0.443 | 1.135 | -0.308 |
| C5 | 0.192 | -0.171 | 0.121 |
| C6 | -0.074 | -0.481 | 1.580 |
| C7 | 1.183 | -0.233 | 2.436 |
| C8 | 2.352 | -1.048 | 1.958 |
| O9 | 2.795 | -2.000 | 2.556 |
| C10 | -1.261 | 0.309 | 2.146 |
| B11 | -2.672 | 0.068 | 1.470 |
| O12 | -2.870 | -0.307 | 0.174 |
| O13 | -3.777 | 0.262 | 2.243 |
| C14 | 0.192 | -1.184 | -0.837 |
| C15 | 0.429 | -0.904 | -2.180 |
| H16 | 0.453 | -0.001 | -4.707 |
| H17 | 0.648 | 1.707 | -4.309 |
| H18 | 2.035 | 0.627 | -4.257 |
| H19 | 0.869 | 2.432 | -1.955 |
| H20 | 0.443 | 1.947 | 0.408 |
| H21 | -0.304 | -1.548 | 1.648 |
| H22 | 0.981 | -0.493 | 3.474 |
| H23 | 1.444 | 0.828 | 2.380 |
| H24 | 2.790 | -0.747 | 0.990 |
| H25 | -1.040 | 1.380 | 2.086 |
| H26 | -1.358 | 0.096 | 3.213 |
| H27 | -2.057 | -0.394 | -0.330 |
| H28 | -4.582 | 0.125 | 1.740 |
| H29 | 0.000 | -2.205 | -0.530 |
| H30 | 0.416 | -1.710 | -2.903 |

**COC(F)(Cc1ccc(C(F)(F)F)cc1)OC**

Bonds of each atom but hydrogen, with their lengths:
C1: O2 1.422, H18 1.084, H19 1.087, H20 1.091
O2: C1 1.422, C3 1.375
C3: O2 1.375, F4 1.397, C5 1.523, O16 1.359
F4: C3 1.397
C5: C3 1.523, C6 1.503, H21 1.088, H22 1.089
C6: C5 1.503, C7 1.393, C15 1.395
C7: C6 1.393, C8 1.389, H23 1.081
C8: C7 1.389, C9 1.389, H24 1.081
C9: C8 1.389, C10 1.498, C14 1.391
C10: C9 1.498, F11 1.338, F12 1.342, F13 1.338
F11: C10 1.338
F12: C10 1.342
F13: C10 1.338
C14: C9 1.391, C15 1.386, H25 1.081
C15: C6 1.395, C14 1.386, H26 1.080
O16: C3 1.359, C17 1.430
C17: O16 1.430, H27 1.089, H28 1.085, H29 1.085

| atom | x (Å) | y (Å) | z (Å) |
| --- | --- | --- | --- |
| C1 | 2.043 | -1.514 | 1.926 |
| O2 | 0.668 | -1.157 | 1.871 |
| C3 | -0.121 | -1.900 | 1.024 |
| F4 | 0.082 | -3.249 | 1.325 |
| C5 | 0.177 | -1.736 | -0.461 |
| C6 | 0.068 | -0.311 | -0.925 |
| C7 | 1.206 | 0.475 | -1.088 |
| C8 | 1.108 | 1.797 | -1.502 |
| C9 | -0.142 | 2.343 | -1.764 |
| C10 | -0.260 | 3.781 | -2.167 |
| F11 | -1.320 | 3.994 | -2.955 |
| F12 | -0.404 | 4.585 | -1.102 |
| F13 | 0.821 | 4.209 | -2.829 |
| C14 | -1.288 | 1.570 | -1.611 |
| C15 | -1.180 | 0.252 | -1.195 |
| O16 | -1.425 | -1.584 | 1.238 |
| C17 | -1.838 | -1.596 | 2.607 |
| H18 | 2.499 | -0.824 | 2.627 |
| H19 | 2.166 | -2.535 | 2.278 |
| H20 | 2.525 | -1.402 | 0.954 |
| H21 | -0.533 | -2.372 | -0.986 |
| H22 | 1.174 | -2.129 | -0.654 |
| H23 | 2.183 | 0.052 | -0.898 |
| H24 | 1.998 | 2.397 | -1.630 |
| H25 | -2.258 | 1.997 | -1.824 |
| H26 | -2.070 | -0.348 | -1.071 |
| H27 | -1.551 | -2.530 | 3.087 |
| H28 | -1.411 | -0.755 | 3.144 |
| H29 | -2.920 | -1.516 | 2.583 |

**Cc1cccc([C@@H]2CO2)c1**

Bonds of each atom but hydrogen, with their lengths:
C1: C2 1.503, H11 1.091, H12 1.087, H13 1.088
C2: C1 1.503, C3 1.395, C10 1.392
C3: C2 1.395, C4 1.389, H14 1.083
C4: C3 1.389, C5 1.390, H15 1.081
C5: C4 1.390, C6 1.392, H16 1.082
C6: C5 1.392, C7 1.483, C10 1.394
C7: C6 1.483, C8 1.467, O9 1.429, H17 1.084
C8: C7 1.467, O9 1.427, H18 1.083, H19 1.083
O9: C7 1.429, C8 1.427
C10: C2 1.392, C6 1.394, H20 1.083

| atom | x (Å) | y (Å) | z (Å) |
| --- | --- | --- | --- |
| C1 | 0.511 | 2.825 | -0.162 |
| C2 | 0.009 | 1.442 | -0.471 |
| C3 | -0.896 | 1.231 | -1.512 |
| C4 | -1.324 | -0.051 | -1.832 |
| C5 | -0.857 | -1.142 | -1.109 |
| C6 | 0.031 | -0.948 | -0.055 |
| C7 | 0.485 | -2.111 | 0.745 |
| C8 | 0.441 | -2.097 | 2.211 |
| O9 | 1.678 | -1.951 | 1.515 |
| C10 | 0.462 | 0.342 | 0.252 |
| H11 | 1.322 | 3.098 | -0.838 |
| H12 | 0.891 | 2.887 | 0.854 |
| H13 | -0.279 | 3.564 | -0.281 |
| H14 | -1.261 | 2.078 | -2.079 |
| H15 | -2.019 | -0.200 | -2.647 |
| H16 | -1.185 | -2.143 | -1.358 |
| H17 | 0.405 | -3.074 | 0.253 |
| H18 | 0.087 | -1.200 | 2.705 |
| H19 | 0.327 | -3.026 | 2.755 |
| H20 | 1.175 | 0.477 | 1.056 |

**C#CCN(C=O)Cc1cccs1**

Bonds of each atom but hydrogen, with their lengths:
C1: C2 1.204, H13 1.062
C2: C1 1.204, C3 1.464
C3: C2 1.464, N4 1.451, H14 1.091, H15 1.089
N4: C3 1.451, C5 1.359, C7 1.449
C5: N4 1.359, O6 1.213, H16 1.100
O6: C5 1.213
C7: N4 1.449, C8 1.498, H17 1.090, H18 1.093
C8: C7 1.498, C9 1.366, S12 1.721
C9: C8 1.366, C10 1.423, H19 1.080
C10: C9 1.423, C11 1.364, H20 1.080
C11: C10 1.364, S12 1.713, H21 1.077
S12: C8 1.721, C11 1.713

| atom | x (Å) | y (Å) | z (Å) |
| --- | --- | --- | --- |
| C1 | 1.111 | -2.772 | -1.622 |
| C2 | 0.509 | -1.732 | -1.701 |
| C3 | -0.217 | -0.462 | -1.762 |
| N4 | 0.582 | 0.642 | -1.264 |
| C5 | 0.838 | 1.704 | -2.072 |
| O6 | 0.456 | 1.822 | -3.217 |
| C7 | 1.077 | 0.579 | 0.096 |
| C8 | -0.020 | 0.484 | 1.111 |
| C9 | -0.288 | -0.563 | 1.946 |
| C10 | -1.421 | -0.334 | 2.776 |
| C11 | -1.992 | 0.883 | 2.545 |
| S12 | -1.161 | 1.754 | 1.326 |
| H13 | 1.636 | -3.694 | -1.576 |
| H14 | -1.136 | -0.543 | -1.179 |
| H15 | -0.479 | -0.218 | -2.790 |
| H16 | 1.445 | 2.470 | -1.567 |
| H17 | 1.689 | 1.466 | 0.261 |
| H18 | 1.720 | -0.297 | 0.212 |
| H19 | 0.303 | -1.467 | 1.955 |
| H20 | -1.795 | -1.039 | 3.503 |
| H21 | -2.857 | 1.314 | 3.020 |

**COC(CO)(CCC(=O)O)OC**

Bonds of each atom but hydrogen, with their lengths:
C1: O2 1.420, H13 1.086, H14 1.091, H15 1.090
O2: C1 1.420, C3 1.408
C3: O2 1.408, C4 1.526, C6 1.521, O11 1.414
C4: C3 1.526, O5 1.412, H16 1.088, H17 1.091
O5: C4 1.412, H18 0.961
C6: C3 1.521, C7 1.518, H19 1.088, H20 1.088
C7: C6 1.518, C8 1.502, H21 1.091, H22 1.090
C8: C7 1.502, O9 1.203, O10 1.350
O9: C8 1.203
O10: C8 1.350, H23 0.965
O11: C3 1.414, C12 1.420
C12: O11 1.420, H24 1.090, H25 1.086, H26 1.091

| atom | x (Å) | y (Å) | z (Å) |
| --- | --- | --- | --- |
| C1 | 0.357 | 2.743 | 0.321 |
| O2 | -0.022 | 1.406 | 0.615 |
| C3 | 0.044 | 0.496 | -0.457 |
| C4 | 1.435 | 0.453 | -1.082 |
| O5 | 1.541 | -0.581 | -2.037 |
| C6 | -0.396 | -0.843 | 0.116 |
| C7 | 0.601 | -1.422 | 1.104 |
| C8 | 0.057 | -2.640 | 1.794 |
| O9 | -1.025 | -3.134 | 1.615 |
| O10 | 0.946 | -3.146 | 2.675 |
| O11 | -0.781 | 0.901 | -1.532 |
| C12 | -2.174 | 0.934 | -1.257 |
| H13 | -0.030 | 3.354 | 1.131 |
| H14 | 1.441 | 2.855 | 0.281 |
| H15 | -0.077 | 3.075 | -0.622 |
| H16 | 2.180 | 0.259 | -0.313 |
| H17 | 1.646 | 1.424 | -1.533 |
| H18 | 0.846 | -0.426 | -2.683 |
| H19 | -0.551 | -1.541 | -0.704 |
| H20 | -1.351 | -0.702 | 0.617 |
| H21 | 0.865 | -0.693 | 1.871 |
| H22 | 1.528 | -1.718 | 0.613 |
| H23 | 0.525 | -3.920 | 3.069 |
| H24 | -2.602 | -0.068 | -1.233 |
| H25 | -2.631 | 1.499 | -2.064 |
| H26 | -2.372 | 1.434 | -0.308 |